**Computed conformers of C=C(CO/C=C\OC(C)=O)C(N)=O (gas phase, atoms numbered as in the SMILES, hydrogens last, ±0.004 eV)**

conformer,shape,ΔE (eV)
1,C1-C2-C3-O4 -118°; C2-C3-O4-C5 74°; C3-O4-C5-C6 -122°; C5-C6-O7-C8 173°; C6-O7-C8-C9 -176°,0.000
2,C1-C2-C3-O4 -116°; C2-C3-O4-C5 -171°; C3-O4-C5-C6 177°; C5-C6-O7-C8 -62°; C6-O7-C8-C9 177°; hydrogen bond N12-H···O10 2.13 Å,0.002
3,C1-C2-C3-O4 -102°; C2-C3-O4-C5 -73°; C3-O4-C5-C6 147°; C5-C6-O7-C8 -73°; C6-O7-C8-C9 173°; hydrogen bond N12-H···O10 2.15 Å,0.011
4,C1-C2-C3-O4 -122°; C2-C3-O4-C5 -177°; C3-O4-C5-C6 144°; C5-C6-O7-C8 178°; C6-O7-C8-C9 179°,0.014
5,C1-C2-C3-O4 -124°; C2-C3-O4-C5 64°; C3-O4-C5-C6 31°; C5-C6-O7-C8 179°; C6-O7-C8-C9 178°,0.059